## Bond strengths of O=[N+]([O-])c1cc(C#Cc2ccccc2OC(F)(F)F)cnn1, computed (gas phase, 298.15 K, some bonds left out, machine-learned potential, ±0.03 eV)

bond: radicals formed, bond dissociation enthalpy (eV)
- C-C: [C]#Cc1cnnc([N+](=O)[O-])c1 + FC(F)(F)Oc1[c]cccc1, 6.196
- C-C: O=[N+]([O-])c1c[c]cnn1 + [C]#Cc1ccccc1OC(F)(F)F, 6.014
- C-F: O=[N+]([O-])c1cc(C#Cc2ccccc2O[C](F)F)cnn1 + [F], 5.534
- C-H: O=[N+]([O-])c1[c]c(C#Cc2ccccc2OC(F)(F)F)cnn1 + [H], 4.991
- C-H: O=[N+]([O-])c1cc(C#Cc2ccc[c]c2OC(F)(F)F)cnn1 + [H], 4.972
- C-H: O=[N+]([O-])c1cc(C#Cc2[c]cccc2OC(F)(F)F)cnn1 + [H], 4.965
- C-H: O=[N+]([O-])c1cc(C#Cc2c[c]ccc2OC(F)(F)F)cnn1 + [H], 4.938
- C-H: O=[N+]([O-])c1cc(C#Cc2cc[c]cc2OC(F)(F)F)cnn1 + [H], 4.927
- C-H: O=[N+]([O-])c1cc(C#Cc2ccccc2OC(F)(F)F)[c]nn1 + [H], 4.814
- C-O: O=[N+]([O-])c1cc(C#Cc2[c]cccc2)cnn1 + [O]C(F)(F)F, 4.788
- C-O: [O]c1ccccc1C#Cc1cnnc([N+](=O)[O-])c1 + F[C](F)F, 3.467